Calculated effects of one substituent (isolated molecules, 298.15 K, ±0.6 kcal/mol):

Addition of bromine to the C=C bond with BrBr

| substituent | molecule | product | reaction enthalpy (kcal/mol) |
| --- | --- | --- | --- |
| aminomethyl | C=C(O)CCN | NCCC(O)(Br)CBr | -29.6 |
| carbamoyl | C=C(O)CC(N)=O | NC(=O)CC(O)(Br)CBr | -29.2 |
| methoxycarbonyl | C=C(O)CC(=O)OC | COC(=O)CC(O)(Br)CBr | -29.0 |
| carboxy | C=C(O)CC(=O)O | O=C(O)CC(O)(Br)CBr | -28.6 |
| 4-aminophenyl | C=C(O)Cc1ccc(N)cc1 | Nc1ccc(CC(O)(Br)CBr)cc1 | -28.6 |
| 2-furyl | C=C(O)Cc1ccco1 | OC(Br)(CBr)Cc1ccco1 | -28.5 |
| acetamido | C=C(O)CNC(C)=O | CC(=O)NCC(O)(Br)CBr | -28.5 |
| 4-methoxyphenyl | C=C(O)Cc1ccc(OC)cc1 | COc1ccc(CC(O)(Br)CBr)cc1 | -28.4 |
| 4-methylphenyl | C=C(O)Cc1ccc(C)cc1 | Cc1ccc(CC(O)(Br)CBr)cc1 | -28.2 |
| propynyl | C=C(O)CC#CC | CC#CCC(O)(Br)CBr | -28.1 |
| phenyl | C=C(O)Cc1ccccc1 | OC(Br)(CBr)Cc1ccccc1 | -27.9 |
| 2-thienyl | C=C(O)Cc1cccs1 | OC(Br)(CBr)Cc1cccs1 | -27.9 |
| dimethylphosphino | C=C(O)CP(C)C | CP(C)CC(O)(Br)CBr | -27.8 |
| oxiranyl | C=C(O)CC1CO1 | OC(Br)(CBr)CC1CO1 | -27.7 |
| 4-fluorophenyl | C=C(O)Cc1ccc(F)cc1 | OC(Br)(CBr)Cc1ccc(F)cc1 | -27.7 |
| phenoxy | C=C(O)COc1ccccc1 | OC(Br)(CBr)COc1ccccc1 | -27.5 |
| ethynyl | C#CCC(=C)O | C#CCC(O)(Br)CBr | -27.3 |
| 2-hydroxyethyl | C=C(O)CCCO | OCCCC(O)(Br)CBr | -27.3 |
| propargyl | C#CCCC(=C)O | C#CCCC(O)(Br)CBr | -27.2 |
| fluoromethyl | C=C(O)CCF | OC(Br)(CBr)CCF | -27.2 |
| 4-chlorophenyl | C=C(O)Cc1ccc(Cl)cc1 | OC(Br)(CBr)Cc1ccc(Cl)cc1 | -27.1 |
| H | C=C(C)O | CC(O)(Br)CBr | -26.9 |
| formyl | C=C(O)CC=O | O=CCC(O)(Br)CBr | -26.9 |
| chloro | C=C(O)CCl | OC(Br)(CCl)CBr | -26.8 |
| cyanomethyl | C=C(O)CCC#N | N#CCCC(O)(Br)CBr | -26.8 |
| 4-nitrophenyl | C=C(O)Cc1ccc([N+](=O)[O-])cc1 | O=[N+]([O-])c1ccc(CC(O)(Br)CBr)cc1 | -26.6 |
| dimethylamino | C=C(O)CN(C)C | CN(C)CC(O)(Br)CBr | -26.5 |
| bromo | C=C(O)CBr | OC(Br)(CBr)CBr | -26.5 |
| nitro | C=C(O)C[N+](=O)[O-] | O=[N+]([O-])CC(O)(Br)CBr | -26.5 |
| silyl | C=C(O)C[SiH3] | OC(Br)(C[SiH3])CBr | -26.1 |
| 2-oxopropyl | C=C(O)CCC(C)=O | CC(=O)CCC(O)(Br)CBr | -26.1 |
| trimethylsilyl | C=C(O)C[Si](C)(C)C | C[Si](C)(C)CC(O)(Br)CBr | -25.9 |
| acetoxy | C=C(O)COC(C)=O | CC(=O)OCC(O)(Br)CBr | -25.8 |
| methylthio | C=C(O)CSC | CSCC(O)(Br)CBr | -25.7 |
| isopropyl | C=C(O)CC(C)C | CC(C)CC(O)(Br)CBr | -25.5 |
| cyano | C=C(O)CC#N | N#CCC(O)(Br)CBr | -25.2 |
| carboxymethyl | C=C(O)CCC(=O)O | O=C(O)CCC(O)(Br)CBr | -25.1 |
| dihydroxyboryl | C=C(O)CB(O)O | OB(O)CC(O)(Br)CBr | -24.6 |
| trifluoromethyl | C=C(O)CC(F)(F)F | OC(Br)(CBr)CC(F)(F)F | -24.3 |
| tert-butyl | C=C(O)CC(C)(C)C | CC(C)(C)CC(O)(Br)CBr | -23.7 |

Bond dissociation enthalpy

| substituent | molecule | product | bond dissociation enthalpy (kcal/mol) |
| --- | --- | --- | --- |
| carbamoyl | CC(=O)Oc1cc2ccc(C(N)=O)cc2o1 | CC(=O)Oc1cc2c[c]c(C(N)=O)cc2o1 + [H] | 111.2 |
| dimethylamino | CC(=O)Oc1cc2ccc(N(C)C)cc2o1 | CC(=O)Oc1cc2c[c]c(N(C)C)cc2o1 + [H] | 111.5 |
| tert-butyl | CC(=O)Oc1cc2ccc(C(C)(C)C)cc2o1 | CC(=O)Oc1cc2c[c]c(C(C)(C)C)cc2o1 + [H] | 111.8 |
| acetyl | CC(=O)Oc1cc2ccc(C(C)=O)cc2o1 | CC(=O)Oc1cc2c[c]c(C(C)=O)cc2o1 + [H] | 112.3 |
| isopropyl | CC(=O)Oc1cc2ccc(C(C)C)cc2o1 | CC(=O)Oc1cc2c[c]c(C(C)C)cc2o1 + [H] | 112.4 |
| cyclopropyl | CC(=O)Oc1cc2ccc(C3CC3)cc2o1 | CC(=O)Oc1cc2c[c]c(C3CC3)cc2o1 + [H] | 112.5 |
| vinyl | C=Cc1ccc2cc(OC(C)=O)oc2c1 | C=Cc1[c]cc2cc(OC(C)=O)oc2c1 + [H] | 112.6 |
| aminomethyl | CC(=O)Oc1cc2ccc(CN)cc2o1 | CC(=O)Oc1cc2c[c]c(CN)cc2o1 + [H] | 112.9 |
| methylthio | CSc1ccc2cc(OC(C)=O)oc2c1 | CSc1[c]cc2cc(OC(C)=O)oc2c1 + [H] | 112.9 |
| ethyl | CCc1ccc2cc(OC(C)=O)oc2c1 | CCc1[c]cc2cc(OC(C)=O)oc2c1 + [H] | 113.0 |
| methyl | CC(=O)Oc1cc2ccc(C)cc2o1 | CC(=O)Oc1cc2c[c]c(C)cc2o1 + [H] | 113.0 |
| H | CC(=O)Oc1cc2ccccc2o1 | CC(=O)Oc1cc2c[c]ccc2o1 + [H] | 113.1 |
| mercapto | CC(=O)Oc1cc2ccc(S)cc2o1 | CC(=O)Oc1cc2c[c]c(S)cc2o1 + [H] | 113.2 |
| methoxy | COc1ccc2cc(OC(C)=O)oc2c1 | COc1[c]cc2cc(OC(C)=O)oc2c1 + [H] | 113.3 |
| acetamido | CC(=O)Nc1ccc2cc(OC(C)=O)oc2c1 | CC(=O)Nc1[c]cc2cc(OC(C)=O)oc2c1 + [H] | 113.4 |
| amino | CC(=O)Oc1cc2ccc(N)cc2o1 | CC(=O)Oc1cc2c[c]c(N)cc2o1 + [H] | 113.7 |
| hydroxymethyl | CC(=O)Oc1cc2ccc(CO)cc2o1 | CC(=O)Oc1cc2c[c]c(CO)cc2o1 + [H] | 113.7 |
| hydroxy | CC(=O)Oc1cc2ccc(O)cc2o1 | CC(=O)Oc1cc2c[c]c(O)cc2o1 + [H] | 113.7 |
| formyl | CC(=O)Oc1cc2ccc(C=O)cc2o1 | CC(=O)Oc1cc2c[c]c(C=O)cc2o1 + [H] | 113.8 |
| methoxycarbonyl | COC(=O)c1ccc2cc(OC(C)=O)oc2c1 | COC(=O)c1[c]cc2cc(OC(C)=O)oc2c1 + [H] | 114.1 |
| carboxy | CC(=O)Oc1cc2ccc(C(=O)O)cc2o1 | CC(=O)Oc1cc2c[c]c(C(=O)O)cc2o1 + [H] | 114.3 |
| bromo | CC(=O)Oc1cc2ccc(Br)cc2o1 | CC(=O)Oc1cc2c[c]c(Br)cc2o1 + [H] | 114.4 |
| ethynyl | C#Cc1ccc2cc(OC(C)=O)oc2c1 | C#Cc1[c]cc2cc(OC(C)=O)oc2c1 + [H] | 114.4 |
| acetoxy | CC(=O)Oc1ccc2cc(OC(C)=O)oc2c1 | CC(=O)Oc1[c]cc2cc(OC(C)=O)oc2c1 + [H] | 114.4 |
| trifluoromethyl | CC(=O)Oc1cc2ccc(C(F)(F)F)cc2o1 | CC(=O)Oc1cc2c[c]c(C(F)(F)F)cc2o1 + [H] | 114.5 |
| methylsulfonyl | CC(=O)Oc1cc2ccc(S(C)(=O)=O)cc2o1 | CC(=O)Oc1cc2c[c]c(S(C)(=O)=O)cc2o1 + [H] | 114.8 |
| chloro | CC(=O)Oc1cc2ccc(Cl)cc2o1 | CC(=O)Oc1cc2c[c]c(Cl)cc2o1 + [H] | 114.8 |
| cyano | CC(=O)Oc1cc2ccc(C#N)cc2o1 | CC(=O)Oc1cc2c[c]c(C#N)cc2o1 + [H] | 114.9 |
| fluoro | CC(=O)Oc1cc2ccc(F)cc2o1 | CC(=O)Oc1cc2c[c]c(F)cc2o1 + [H] | 115.6 |
| nitro | CC(=O)Oc1cc2ccc([N+](=O)[O-])cc2o1 | CC(=O)Oc1cc2c[c]c([N+](=O)[O-])cc2o1 + [H] | 115.8 |

| substituent | molecule | product | bond dissociation enthalpy (kcal/mol) |
| --- | --- | --- | --- |
| chloro | N#CC1CN(Cl)CCO1 | N#C[C]1CN(Cl)CCO1 + [H] | 87.7 |
| bromo | N#CC1CN(Br)CCO1 | N#C[C]1CN(Br)CCO1 + [H] | 88.2 |
| hydroxy | N#CC1CN(O)CCO1 | N#C[C]1CN(O)CCO1 + [H] | 88.3 |
| cyclopropyl | N#CC1CN(C2CC2)CCO1 | N#C[C]1CN(C2CC2)CCO1 + [H] | 88.6 |
| acetoxy | CC(=O)ON1CCOC(C#N)C1 | CC(=O)ON1CCO[C](C#N)C1 + [H] | 88.6 |
| fluoro | N#CC1CN(F)CCO1 | N#C[C]1CN(F)CCO1 + [H] | 88.6 |
| amino | N#CC1CN(N)CCO1 | N#C[C]1CN(N)CCO1 + [H] | 88.7 |
| ethyl | CCN1CCOC(C#N)C1 | CCN1CCO[C](C#N)C1 + [H] | 88.7 |
| ethynyl | C#CN1CCOC(C#N)C1 | C#CN1CCO[C](C#N)C1 + [H] | 88.7 |
| phenyl | N#CC1CN(c2ccccc2)CCO1 | N#C[C]1CN(c2ccccc2)CCO1 + [H] | 88.8 |
| methyl | CN1CCOC(C#N)C1 | CN1CCO[C](C#N)C1 + [H] | 88.8 |
| vinyl | C=CN1CCOC(C#N)C1 | C=CN1CCO[C](C#N)C1 + [H] | 88.9 |
| methoxy | CON1CCOC(C#N)C1 | CON1CCO[C](C#N)C1 + [H] | 88.9 |
| mercapto | N#CC1CN(S)CCO1 | N#C[C]1CN(S)CCO1 + [H] | 89.1 |
| methylthio | CSN1CCOC(C#N)C1 | CSN1CCO[C](C#N)C1 + [H] | 89.1 |
| dimethylamino | CN(C)N1CCOC(C#N)C1 | CN(C)N1CCO[C](C#N)C1 + [H] | 89.1 |
| trifluoromethyl | N#CC1CN(C(F)(F)F)CCO1 | N#C[C]1CN(C(F)(F)F)CCO1 + [H] | 89.2 |
| benzyl | N#CC1CN(Cc2ccccc2)CCO1 | N#C[C]1CN(Cc2ccccc2)CCO1 + [H] | 89.3 |
| hydroxymethyl | N#CC1CN(CO)CCO1 | N#C[C]1CN(CO)CCO1 + [H] | 89.3 |
| H | N#CC1CNCCO1 | N#C[C]1CNCCO1 + [H] | 89.4 |
| methoxycarbonyl | COC(=O)N1CCOC(C#N)C1 | COC(=O)N1CCO[C](C#N)C1 + [H] | 89.4 |
| formyl | N#CC1CN(C=O)CCO1 | N#C[C]1CN(C=O)CCO1 + [H] | 89.5 |
| acetamido | CC(=O)NN1CCOC(C#N)C1 | CC(=O)NN1CCO[C](C#N)C1 + [H] | 89.5 |
| carbamoyl | N#CC1CN(C(N)=O)CCO1 | N#C[C]1CN(C(N)=O)CCO1 + [H] | 89.5 |
| nitro | N#CC1CN([N+](=O)[O-])CCO1 | N#C[C]1CN([N+](=O)[O-])CCO1 + [H] | 89.7 |
| acetyl | CC(=O)N1CCOC(C#N)C1 | CC(=O)N1CCO[C](C#N)C1 + [H] | 89.8 |
| cyano | N#CC1CN(C#N)CCO1 | N#C[C]1CN(C#N)CCO1 + [H] | 89.8 |
| aminomethyl | N#CC1CN(CN)CCO1 | N#C[C]1CN(CN)CCO1 + [H] | 89.8 |
| methylsulfonyl | CS(=O)(=O)N1CCOC(C#N)C1 | CS(=O)(=O)N1CCO[C](C#N)C1 + [H] | 89.9 |
| carboxy | N#CC1CN(C(=O)O)CCO1 | N#C[C]1CN(C(=O)O)CCO1 + [H] | 89.9 |